Calculated positions (Å), a relaxed molecule. Atoms in no particular order

22
C6H9F3N2O2
C -1.964 -0.973 -1.715
O -1.285 -1.278 -0.492
C 0.620 1.749 -0.173
N -0.308 0.762 -0.671
F -0.999 3.469 -0.328
C -0.127 2.881 0.492
H 1.160 2.182 -1.013
H -2.571 -0.080 -1.595
H -0.449 -1.477 1.737
F -0.812 2.455 1.562
C 0.223 -0.787 1.230
H 0.445 0.042 1.892
H 1.355 1.378 0.545
F 0.727 3.819 0.914
N 1.394 -2.649 0.216
H 0.505 -2.904 -0.172
H -2.583 -1.838 -1.922
C -0.455 -0.322 -0.031
O 2.609 -1.038 1.249
H 2.227 -3.100 -0.117
H -1.245 -0.805 -2.514
C 1.535 -1.489 0.907

Bonds of each atom but hydrogen, with their lengths:
C1: O2 1.432, H8 1.086, H17 1.084, H21 1.088
O2: C1 1.432, C18 1.347
C3: N4 1.443, C6 1.511, H7 1.088, H13 1.092
N4: C3 1.443, C18 1.267
F5: C6 1.334
C6: C3 1.511, F5 1.334, F10 1.340, F14 1.337
F10: C6 1.340
C11: H9 1.088, H12 1.084, C18 1.505, C22 1.523
F14: C6 1.337
N15: H16 1.003, H20 1.004, C22 1.358
C18: O2 1.347, N4 1.267, C11 1.505
O19: C22 1.214
C22: C11 1.523, N15 1.358, O19 1.214

Double bonds: N4=C18, O19=C22

SMILES: CO/C(CC(N)=O)=N/CC(F)(F)F

Atoms in the order of the SMILES: C1, O2, C18, C11, C22, N15, O19, N4, C3, C6, F14, F5, F10